**Conformers, computed (isolated molecules, atoms numbered as in the SMILES, hydrogens last, from a machine-learned potential, ±0.4 kJ/mol)**

**Cc1cnc2cc(CCO)ccc2c1CO[C@H]1CC[C@H]2CCC[C@@H]21**

conformer: shape | energy above the lowest (kJ/mol)
- 1: C6-C7-C8-C9 -96°; C7-C8-C9-O10 64°; C8-C9-O10-H34 -56°; C13-C14-C15-O16 56°; C14-C15-O16-C17 72° | 0.00
- 2: C6-C7-C8-C9 -89°; C7-C8-C9-O10 -61°; C8-C9-O10-H34 64°; C13-C14-C15-O16 125°; C14-C15-O16-C17 -69° | 3.86
- 3: C6-C7-C8-C9 90°; C7-C8-C9-O10 62°; C8-C9-O10-H34 -63°; C13-C14-C15-O16 -72°; C14-C15-O16-C17 -176° | 4.18
- 4: C6-C7-C8-C9 -86°; C7-C8-C9-O10 -62°; C8-C9-O10-H34 63°; C13-C14-C15-O16 -63°; C14-C15-O16-C17 -70° | 4.38
- 5: C6-C7-C8-C9 99°; C7-C8-C9-O10 -179°; C8-C9-O10-H34 -62°; C13-C14-C15-O16 -55°; C14-C15-O16-C17 -71° | 8.28

**CC#CCN(C)/C=C/NC(C)=O**

- 1: C3-C4-N5-C6 64°; C4-N5-C7-C8 141°; C7-C8-N9-C10 178°; C8-N9-C10-C11 180° | 0.00
- 2: C3-C4-N5-C6 -65°; C4-N5-C7-C8 -141°; C7-C8-N9-C10 179°; C8-N9-C10-C11 179° | 0.02
- 3: C3-C4-N5-C6 -65°; C4-N5-C7-C8 -141°; C7-C8-N9-C10 179°; C8-N9-C10-C11 179° | 0.11
- 4: C3-C4-N5-C6 -66°; C4-N5-C7-C8 4°; C7-C8-N9-C10 175°; C8-N9-C10-C11 178° | 2.73
- 5: C3-C4-N5-C6 -63°; C4-N5-C7-C8 -143°; C7-C8-N9-C10 -2°; C8-N9-C10-C11 178° | 5.51

**CC#CCN(C)/C=C\NC(C)=O**

- 1: C3-C4-N5-C6 61°; C4-N5-C7-C8 -123°; C7-C8-N9-C10 -180°; C8-N9-C10-C11 -180° | 0.00
- 2: C3-C4-N5-C6 -62°; C4-N5-C7-C8 134°; C7-C8-N9-C10 179°; C8-N9-C10-C11 178° | 0.08
- 3: C3-C4-N5-C6 61°; C4-N5-C7-C8 -125°; C7-C8-N9-C10 180°; C8-N9-C10-C11 -177° | 0.08
- 4: C3-C4-N5-C6 -173°; C4-N5-C7-C8 -103°; C7-C8-N9-C10 176°; C8-N9-C10-C11 -179° | 0.81
- 5: C3-C4-N5-C6 -66°; C4-N5-C7-C8 -89°; C7-C8-N9-C10 179°; C8-N9-C10-C11 177° | 1.89

**C#CCC(=O)CCC(=O)NC(C)=O**

- 1: C2-C3-C4-O5 140°; C3-C4-C6-C7 -159°; C4-C6-C7-C8 65°; C6-C7-C8-O9 12°; C7-C8-N10-C11 -180° | 0.00
- 2: C2-C3-C4-O5 -136°; C3-C4-C6-C7 145°; C4-C6-C7-C8 -63°; C6-C7-C8-O9 -1°; C7-C8-N10-C11 1° | 0.95
- 3: C2-C3-C4-O5 -8°; C3-C4-C6-C7 147°; C4-C6-C7-C8 -64°; C6-C7-C8-O9 -5°; C7-C8-N10-C11 -179° | 5.21
- 4: C2-C3-C4-O5 -10°; C3-C4-C6-C7 148°; C4-C6-C7-C8 -64°; C6-C7-C8-O9 -7°; C7-C8-N10-C11 180° | 5.22